Calculated positions (Å), relaxed positions (Å), forces (eV/Å, ±0.009) and work on the way back, half of force times distance (eV), distorted molecules. Atoms in the order of the SMILES, hydrogens last

# COC/C=C\C(=O)CC=O

atom x y z x0 y0 z0 Fx Fy Fz work
C1 3.78 0.80 -0.15 3.78 0.80 -0.15 0.01 0.01 -0.01 0.00
O2 2.84 0.33 0.79 2.84 0.33 0.79 -0.03 0.01 -0.07 0.00
C3 1.56 0.22 0.21 1.56 0.22 0.21 0.03 0.01 -0.01 0.00
C4 0.64 -0.26 1.27 0.64 -0.26 1.27 -0.24 -0.14 0.34 0.00
C5 -0.68 -0.49 1.15 -0.68 -0.49 1.15 0.72 0.52 -1.31 0.00
C6 -1.35 -0.22 -0.23 -1.42 -0.27 -0.11 -8.42 -6.04 16.08 1.41
O7 -0.88 0.12 -1.13 -0.88 0.12 -1.13 7.37 5.20 -13.83 0.00
C8 -2.91 -0.55 -0.06 -2.91 -0.55 -0.06 0.42 0.29 -1.08 0.00
C9 -3.59 -0.26 -1.38 -3.59 -0.26 -1.38 -0.31 -0.15 0.44 0.00
O10 -4.58 0.42 -1.47 -4.58 0.42 -1.47 -0.05 0.11 -0.18 0.00
H11 3.51 1.80 -0.52 3.51 1.80 -0.52 0.00 -0.01 0.01 0.00
H12 4.74 0.86 0.35 4.74 0.86 0.35 0.00 0.00 0.00 0.00
H13 3.86 0.12 -1.01 3.86 0.12 -1.01 0.00 -0.01 0.01 0.00
H14 1.22 1.19 -0.19 1.22 1.19 -0.19 0.06 0.04 0.01 0.00
H15 1.57 -0.47 -0.64 1.57 -0.47 -0.64 0.07 -0.01 -0.01 0.00
H16 1.11 -0.44 2.23 1.11 -0.44 2.23 0.07 0.01 0.00 0.00
H17 -1.24 -0.83 2.01 -1.24 -0.83 2.01 -0.21 0.02 -0.24 0.00
H18 -3.38 0.03 0.73 -3.38 0.03 0.73 0.23 0.09 -0.02 0.00
H19 -3.05 -1.61 0.18 -3.05 -1.61 0.18 0.27 0.03 -0.04 0.00
H20 -3.12 -0.72 -2.26 -3.12 -0.72 -2.26 0.02 0.01 -0.08 0.00

Sum of the work: 1.41 eV. Energy above the relaxed shape: 1.22 eV

# C[S@@](=O)[C@H]1C=C[C@@H](c2ccco2)C=C1

atom x y z x0 y0 z0 Fx Fy Fz work
C1 0.34 -2.24 -1.09 0.43 -2.29 -1.12 5.93 -1.44 -2.19 0.34
S2 -0.96 -2.19 -2.17 -1.01 -2.25 -2.18 -2.89 -2.51 -0.59 0.15
O3 -1.89 -3.36 -1.75 -1.92 -3.32 -1.71 1.45 2.19 -0.80 0.01
C4 -1.76 -0.64 -1.61 -1.74 -0.66 -1.56 0.41 0.23 -0.89 -0.02
C5 -1.99 -0.69 -0.24 -2.00 -0.73 -0.09 -1.73 -1.45 9.34 0.74
C6 -1.49 0.14 0.77 -1.49 0.14 0.78 0.85 -0.13 -6.65 -0.03
C7 -0.56 1.30 0.43 -0.61 1.30 0.38 -5.71 2.29 -4.37 0.25
C8 0.62 1.28 1.08 0.69 1.27 1.13 7.54 -1.21 3.12 0.35
C9 1.35 2.10 1.96 1.25 2.11 2.03 -11.78 5.07 -3.34 0.50
C10 2.44 1.73 2.37 2.52 1.53 2.39 11.93 -9.78 1.76 1.47
C11 2.62 0.31 1.68 2.62 0.39 1.66 -2.70 3.59 0.15 0.14
O12 1.46 0.19 0.89 1.51 0.21 0.89 1.12 -0.26 0.93 0.03
C13 -0.42 1.51 -1.21 -0.38 1.37 -1.10 -4.01 -6.86 5.96 0.73
C14 -0.90 0.53 -1.93 -0.89 0.49 -1.97 -0.30 -0.40 -4.68 0.10
H15 0.94 -3.31 -1.37 0.97 -3.20 -1.39 -1.58 3.03 0.56 0.14
H16 1.08 -1.35 -1.26 1.05 -1.41 -1.30 -1.33 -1.59 0.03 0.07
H17 0.20 -2.30 -0.08 0.11 -2.33 -0.08 -1.19 -0.06 2.60 0.05
H18 -2.71 -0.69 -2.13 -2.68 -0.66 -2.11 0.07 0.29 -0.49 0.00
H19 -2.60 -1.59 0.45 -2.61 -1.55 0.25 1.37 2.13 -3.11 0.35
H20 -1.68 0.00 1.74 -1.70 0.03 1.83 -0.80 -0.73 3.43 0.15
H21 -1.10 2.26 0.66 -1.10 2.23 0.70 0.51 -0.72 0.43 0.02
H22 0.80 2.96 2.28 0.82 3.02 2.40 0.15 0.67 0.21 0.03
H23 3.28 1.89 3.07 3.24 1.91 3.08 -1.27 0.92 -0.45 0.03
H24 3.27 -0.56 1.69 3.37 -0.38 1.59 -0.25 0.72 0.02 0.05
H25 0.13 2.22 -1.49 0.23 2.18 -1.46 4.22 5.55 -2.41 0.06
H26 -0.73 0.53 -3.06 -0.69 0.61 -3.03 -0.03 0.44 1.45 0.04

Sum of the work: 5.74 eV. Energy above the relaxed shape: 5.73 eV

# COC(=O)[C@@](O)(CS(C)(=O)=O)OC

atom x y z x0 y0 z0 Fx Fy Fz work
C1 2.49 -0.20 2.08 2.39 -0.18 2.10 -4.37 -0.65 1.21 0.22
O2 1.46 -0.59 0.99 1.57 -0.57 0.99 11.53 -2.47 0.15 0.61
C3 0.34 -0.33 1.20 0.29 -0.24 1.11 -9.55 3.23 -0.89 0.42
O4 -0.25 0.20 2.11 -0.23 0.21 2.10 0.28 0.01 1.72 -0.01
C5 -0.51 -0.52 -0.07 -0.53 -0.57 -0.15 4.03 -4.67 -2.25 0.17
O6 -1.64 -0.02 0.01 -1.77 0.02 0.00 -7.50 5.16 1.99 0.58
C7 0.09 -0.12 -1.40 0.14 -0.11 -1.44 2.82 -0.18 0.75 0.05
S8 0.47 1.63 -1.51 0.47 1.63 -1.53 -4.85 -3.04 -3.94 0.04
C9 -1.11 2.42 -2.12 -1.07 2.38 -1.97 2.08 1.44 14.21 1.08
O10 1.35 1.75 -2.56 1.38 1.82 -2.63 2.88 0.63 -3.97 0.20
O11 0.94 2.01 -0.29 0.83 2.09 -0.22 0.95 2.24 5.92 0.24
O12 -0.77 -1.91 -0.30 -0.62 -1.97 -0.31 2.00 -2.46 1.24 0.22
C13 -1.27 -2.67 0.93 -1.23 -2.64 0.78 -14.52 -1.95 -22.71 1.38
H14 3.45 -0.57 1.85 3.39 -0.52 1.85 1.01 -0.29 -0.78 -0.04
H15 2.29 0.85 2.15 2.35 0.90 2.22 0.79 0.69 -0.08 0.04
H16 2.06 -0.63 3.03 2.03 -0.66 3.01 0.82 0.28 -1.10 -0.01
H17 -1.76 0.37 0.89 -1.83 0.30 0.92 -0.15 -0.02 0.13 0.01
H18 -0.42 -0.52 -2.26 -0.49 -0.39 -2.28 -0.77 0.14 -0.16 0.04
H19 1.09 -0.62 -1.43 1.11 -0.58 -1.55 -0.48 0.71 -0.22 0.02
H20 -1.88 2.16 -1.25 -1.81 2.11 -1.23 1.31 0.40 -2.44 0.01
H21 -0.88 3.46 -2.02 -0.87 3.45 -1.98 0.16 0.86 0.20 0.00
H22 -1.29 2.25 -2.98 -1.35 2.04 -2.96 -2.35 -2.96 -10.40 0.28
H23 -0.78 -2.62 1.56 -0.64 -2.55 1.70 13.98 1.84 18.61 2.35
H24 -2.26 -2.21 0.87 -2.23 -2.26 0.96 0.02 -0.81 1.57 0.09
H25 -1.31 -3.74 0.46 -1.28 -3.69 0.49 -0.13 1.89 1.24 0.06

Sum of the work: 8.07 eV. Energy above the relaxed shape: 6.83 eV

# [SiH3]c1ccc(-c2ccc(Cl)cc2)s1

atom x y z x0 y0 z0 Fx Fy Fz work
Si1 4.37 1.70 -0.42 4.25 1.68 -0.42 -2.06 -1.86 1.30 0.14
C2 2.73 0.74 -0.49 2.64 0.78 -0.50 -3.04 0.28 0.79 0.14
C3 2.25 -0.27 -1.33 2.33 -0.30 -1.30 6.34 1.91 -0.23 0.22
C4 1.02 -0.73 -1.19 1.01 -0.79 -1.13 -4.12 -3.33 -0.09 0.12
C5 0.28 -0.10 -0.23 0.30 -0.08 -0.20 3.19 1.88 -1.10 0.03
C6 -1.03 -0.19 0.08 -1.08 -0.28 0.24 -4.61 -6.93 1.93 0.58
C7 -1.66 -1.62 0.16 -1.66 -1.56 0.18 -0.21 9.01 0.90 0.28
C8 -2.90 -1.68 0.65 -2.97 -1.77 0.57 -3.03 -6.82 -1.93 0.49
C9 -3.81 -0.72 0.93 -3.72 -0.69 1.04 4.56 6.59 1.81 0.40
Cl10 -5.33 -0.89 1.43 -5.36 -0.95 1.54 -2.95 -0.81 0.56 0.10
C11 -3.12 0.70 1.20 -3.17 0.58 1.12 3.29 -11.58 -4.46 0.79
C12 -1.76 0.67 0.80 -1.86 0.78 0.72 -3.01 7.65 0.62 0.55
S13 1.17 1.17 0.47 1.28 1.18 0.46 2.73 0.49 -0.26 0.15
H14 4.93 1.43 0.93 4.91 1.47 0.88 0.29 0.21 -0.40 0.01
H15 3.92 3.01 -0.60 4.05 3.13 -0.62 0.11 1.65 -0.19 0.11
H16 5.02 1.11 -1.53 5.10 1.14 -1.50 1.01 -0.22 -0.78 0.03
H17 3.04 -0.62 -1.98 3.04 -0.73 -2.00 -0.51 -0.55 -0.38 0.03
H18 0.61 -1.65 -1.65 0.59 -1.61 -1.69 0.38 0.92 -0.11 0.02
H19 -1.07 -2.31 -0.17 -1.06 -2.39 -0.16 2.91 -4.69 -1.71 0.19
H20 -3.44 -2.81 0.48 -3.41 -2.75 0.53 1.44 2.85 0.84 0.13
H21 -3.73 1.33 1.54 -3.77 1.40 1.49 -3.67 5.48 2.55 0.20
H22 -1.55 1.83 0.75 -1.44 1.77 0.76 0.94 -2.13 0.32 0.12

Sum of the work: 4.84 eV. Energy above the relaxed shape: 4.99 eV